Tautomers (computed, isolated molecules, 298.15 K, ±0.3 to 0.7 kcal/mol):

tautomer A,tautomer B,ΔH (A to B) (kcal/mol),ΔG (A to B) (kcal/mol),B at equilibrium (%)
CC(=O)c1ccc(C(C)=O)s1,C=C(O)c1ccc(C(=C)O)s1,24.9,25.8,<1
CC(=O)c1ccc(C(C)=O)s1,C=C(O)c1ccc(C(C)=O)s1,11.8,11.8,<1
COc1cc(SC)n[nH]1,COc1cc(SC)[nH]n1,-0.9,-0.9,83
CS(=O)(=O)c1nc2ccc(CO)cc2[nH]1,CS(=O)(=O)c1nc2cc(CO)ccc2[nH]1,0.0,0.0,51
CC(=O)C(N)C(=O)NCC(=O)O,C=C(O)C(N)C(=O)NC=C(O)O,32.9,33.6,<1
CC(=O)C(N)C(=O)NCC(=O)O,CC(=O)C(N)C(O)=NCC(=O)O,12.1,12.5,<1
CC(=O)C(N)C(=O)NCC(=O)O,CC(O)=C(N)C(=O)NCC(=O)O,0.7,0.4,34
CC(=O)C(N)C(=O)NCC(=O)O,C=C(O)C(N)C(=O)NCC(=O)O,11.0,11.5,<1
CC(CCC=O)[N+](=O)[O-],CC(CC=CO)=[N+]([O-])O,15.8,15.9,<1
CC(CCC=O)[N+](=O)[O-],CC(CC=CO)[N+](=O)[O-],8.1,8.9,<1
CC(CCC=O)[N+](=O)[O-],CC(CCC=O)=[N+]([O-])O,10.9,10.4,<1
CC(=O)C1CCC=C1[Si](C)(C)C,C=C(O)C1CCC=C1[Si](C)(C)C,11.3,11.9,<1
CC(=O)C1CCC=C1[Si](C)(C)C,C=C(O)C1=C([Si](C)(C)C)CCC1,10.0,10.8,<1
CC(=O)C1CCC=C1[Si](C)(C)C,CC(=O)C1=C([Si](C)(C)C)CCC1,-1.4,-1.2,87
CC(=O)C1CCC=C1[Si](C)(C)C,CC(O)=C1CCC=C1[Si](C)(C)C,8.3,7.9,<1
CSc1cc(F)n[nH]1,CSc1cc(F)[nH]n1,1.9,1.8,4
NC1=NNCC1,N=C1CCNN1,6.6,6.7,<1
NC1=NNCC1,NC1=CCNN1,14.6,14.6,<1
C#Cc1c(S)cccc1C=O,C#CC1C(=S)C=CC=C1C=O,31.1,31.1,<1
COCCC(=O)OC(C)CC(F)F,COCC=C(O)OC(C)CC(F)F,25.6,26.2,<1
CC(C)(C)COC(=O)NCC(N)=O,CC(C)(C)COC(O)=NCC(=N)O,32.1,32.0,<1
CC(C)(C)COC(=O)NCC(N)=O,CC(C)(C)COC(=O)NC=C(N)O,20.6,21.1,<1
CC(C)(C)COC(=O)NCC(N)=O,CC(C)(C)COC(=O)NCC(=N)O,12.6,12.5,<1
CC(C)(C)COC(=O)NCC(N)=O,CC(C)(C)COC(O)=NC=C(N)O,37.9,38.0,<1
C=CC(OC)OC(=O)C[N+](=O)[O-],C=CC(OC)OC(O)=C[N+](=O)[O-],11.2,12.7,<1
C=CC(OC)OC(=O)C[N+](=O)[O-],C=CC(OC)OC(O)=C=[N+]([O-])O,59.7,59.6,<1
C=CC(OC)OC(=O)C[N+](=O)[O-],C=CC(OC)OC(=O)C=[N+]([O-])O,11.3,11.8,<1